## Conformers of CC(C)CC(=N)OCc1ccc(Cl)cc1 (calculated, isolated molecules, atoms numbered as in the SMILES, hydrogens last, ±0.004 eV)

conformer: shape | relative energy (eV)
- 1: C1-C2-C4-C5 179°; C2-C4-C5-N6 -117°; C4-C5-O7-C8 -171°; C5-O7-C8-C9 82°; O7-C8-C9-C10 -102° | 0.000
- 2: C1-C2-C4-C5 -57°; C2-C4-C5-N6 121°; C4-C5-O7-C8 178°; C5-O7-C8-C9 -175°; O7-C8-C9-C10 -134° | 0.043
- 3: C1-C2-C4-C5 179°; C2-C4-C5-N6 118°; C4-C5-O7-C8 178°; C5-O7-C8-C9 -179°; O7-C8-C9-C10 -95° | 0.045
- 4: C1-C2-C4-C5 60°; C2-C4-C5-N6 -121°; C4-C5-O7-C8 -180°; C5-O7-C8-C9 177°; O7-C8-C9-C10 -93° | 0.046
- 5: C1-C2-C4-C5 -59°; C2-C4-C5-N6 -78°; C4-C5-O7-C8 -177°; C5-O7-C8-C9 177°; O7-C8-C9-C10 -99° | 0.076